# Geometry and vibrations (calculated, isolated molecules, Å, at the energy minimum)

## CP(C)[C@@](N)(C#N)CC1CCC1, C9H17N2P

29
CP(C)[C@@](N)(C#N)CC1CCC1
H -1.394 1.045 -1.587
C -0.389 -0.553 -0.541
P -0.561 -1.384 2.127
C -0.292 -0.462 3.685
H -1.128 0.215 3.845
C -0.470 0.465 -1.659
C 0.441 1.252 -3.442
H 1.289 -2.783 2.741
C -0.319 -0.050 -3.109
H 1.293 1.186 -4.113
C 0.638 0.893 1.165
H -1.785 1.601 0.522
C 0.722 1.416 -1.933
H 0.638 0.106 3.672
H 1.891 -1.337 1.912
H 0.558 -1.093 -0.628
H 1.169 -2.682 0.989
H -1.191 -1.289 -0.654
H 0.697 2.415 -1.504
N 1.580 1.519 1.413
C -0.512 0.030 0.879
C 1.113 -2.102 1.908
H -2.535 0.207 0.935
H 0.349 -0.911 -3.139
H -1.225 -0.281 -3.666
N -1.734 0.795 1.133
H -0.238 2.023 -3.804
H -0.264 -1.181 4.503
H 1.662 0.941 -1.651

Harmonic vibrations (cm^-1): 32, 65, 87, 102, 139, 166, 172, 182, 206, 219, 238, 249, 276, 293, 323, 361, 396, 428, 498, 590, 622, 688, 711, 733, 762, 792, 827, 839, 873, 883, 899, 915, 928, 941, 970, 977, 987, 1044, 1084, 1103, 1139, 1192, 1204, 1240, 1261, 1265, 1270, 1280, 1296, 1317, 1323, 1334, 1349, 1400, 1465, 1471, 1476, 1480, 1483, 1485, 1492, 1517, 1646, 2271, 3015, 3028, 3035, 3040, 3053, 3063, 3069, 3070, 3114, 3115, 3122, 3123, 3134, 3135, 3144, 3484, 3577
Zero-point energy: 6.793 eV
Entropy at 298.15 K (vibrations below 60 cm^-1 counted as 60): 496.9 J/(mol K)
Rotational constants (GHz): 1.521, 0.469, 0.449

## CP(C)[C@@](N)(C#N)CCO, C6H13N2OP

23
CP(C)[C@@](N)(C#N)CCO
H 1.453 0.240 -2.437
P -1.117 -0.534 1.188
N -0.244 1.774 0.119
O 0.327 1.879 -2.731
C 0.400 0.463 -2.605
C -0.010 0.343 -0.062
H 0.103 -0.019 -3.539
H 0.158 2.092 0.990
H -0.598 -2.730 0.255
H 0.693 -2.214 1.365
H 0.716 -0.016 2.758
C -0.447 -0.089 -1.468
H -0.415 -1.179 -1.529
C -0.384 -2.218 1.192
H 0.192 2.286 -0.639
H -0.564 2.109 -3.005
H -0.787 -0.485 3.569
C -0.370 0.092 2.744
H -1.488 0.217 -1.587
H -0.643 1.134 2.904
H -0.869 -2.782 1.990
N 2.495 -0.334 0.373
C 1.398 -0.030 0.155

Harmonic vibrations (cm^-1): 63, 67, 135, 139, 153, 188, 199, 223, 233, 264, 280, 286, 327, 338, 384, 428, 476, 502, 589, 657, 692, 726, 827, 849, 872, 881, 907, 914, 963, 973, 1004, 1081, 1107, 1181, 1218, 1280, 1320, 1333, 1336, 1382, 1398, 1427, 1464, 1470, 1471, 1481, 1487, 1518, 1657, 2255, 3028, 3031, 3032, 3043, 3090, 3110, 3117, 3120, 3127, 3130, 3492, 3587, 3837
Zero-point energy: 5.216 eV
Entropy at 298.15 K (vibrations below 60 cm^-1 counted as 60): 460.2 J/(mol K)
Rotational constants (GHz): 1.753, 0.754, 0.727